## Computed conformers (gas phase, atoms numbered as in the SMILES, hydrogens last, from a machine-learned potential, ±0.4 kJ/mol)

### COc1cc([C@@H](N)CO)[nH]n1

conformer  shape                                                                                                                                                        energy above the lowest (kJ/mol)
1          C1-O2-C3-C4 179°; C4-C5-C6-N7 95°; C5-C6-N7-H17 -157°; C5-C6-C8-O9 -66°; C6-C8-O9-H21 -45°; hydrogen bond O9-H···N7 2.19 Å; hydrogen bond N10-H···O9 2.18 Å  0.0
2          C1-O2-C3-C4 -179°; C4-C5-C6-N7 157°; C5-C6-N7-H17 169°; C5-C6-C8-O9 179°; C6-C8-O9-H21 173°                                                                  4.1
3          C1-O2-C3-C4 179°; C4-C5-C6-N7 95°; C5-C6-N7-H17 -80°; C5-C6-C8-O9 -69°; C6-C8-O9-H21 -71°; hydrogen bond N10-H···O9 2.22 Å                                   6.5
4          C1-O2-C3-C4 179°; C4-C5-C6-N7 -52°; C5-C6-N7-H17 49°; C5-C6-C8-O9 176°; C6-C8-O9-H21 43°; hydrogen bond O9-H···N7 2.24 Å                                     9.3
5          C1-O2-C3-C4 180°; C4-C5-C6-N7 12°; C5-C6-N7-H17 -68°; C5-C6-C8-O9 62°; C6-C8-O9-H21 178°; hydrogen bond N10-H···O9 2.16 Å                                    11.1

### COc1ccc(Cc2cnsc2)cc1O[Si](C)(C)C

conformer  shape                                                                                             energy above the lowest (kJ/mol)
1          C1-O2-C3-C4 -2°; C5-C6-C7-C8 99°; C6-C7-C8-C9 174°; C13-C14-O15-Si16 121°; C14-O15-Si16-C17 110°  0.0
2          C1-O2-C3-C4 -1°; C5-C6-C7-C8 128°; C6-C7-C8-C9 -58°; C13-C14-O15-Si16 83°; C14-O15-Si16-C17 173°  0.2
3          C1-O2-C3-C4 1°; C5-C6-C7-C8 93°; C6-C7-C8-C9 175°; C13-C14-O15-Si16 -123°; C14-O15-Si16-C17 133°  0.5
4          C1-O2-C3-C4 2°; C5-C6-C7-C8 -122°; C6-C7-C8-C9 55°; C13-C14-O15-Si16 -116°; C14-O15-Si16-C17 12°  0.8
5          C1-O2-C3-C4 1°; C5-C6-C7-C8 59°; C6-C7-C8-C9 58°; C13-C14-O15-Si16 -90°; C14-O15-Si16-C17 -56°    4.3